**Computed isomers (isolated molecules, 298.15 K, machine-learned potential, ±0.2 kcal/mol)**

**C6H8N2O2**

isomer,ΔH relative to the lowest isomer listed (kcal/mol)
NC(=O)/C=C\C=C/C(N)=O,3.4
NC(=O)/C=C\C=C\C(N)=O,2.2
NC(=O)/C=C/C=C/C(N)=O,0.0

**C13H28N2**

isomer,ΔH relative to the lowest isomer listed (kcal/mol)
CN(C)[C@H]1C[C@@H](CN)CC[C@H]1C(C)(C)C,6.0
CN(C)[C@H]1C[C@H](CN)CC[C@H]1C(C)(C)C,3.4
CN(C)[C@H]1C[C@H](CN)CC[C@@H]1C(C)(C)C,1.5
CN(C)[C@H]1C[C@@H](CN)CC[C@@H]1C(C)(C)C,0.0

**C11H12O3**

isomer,ΔH relative to the lowest isomer listed (kcal/mol)
CC(=O)O[C@H]1O[C@H]1Cc1ccccc1,0.0
CC(=O)O[C@H]1O[C@@H]1Cc1ccccc1,0.0